# Electron affinities of radicals (calculated, gas phase, 298.15 K, ±0.6 kcal/mol)

| radical | anion | electron affinity (kcal/mol) |
| --- | --- | --- |
| [C]#Cc1csc(-c2ccccc2)n1 | [C-]#Cc1csc(-c2ccccc2)n1 | 75.9 |